## Conformers of CS(=O)(=O)N1C[C@H](c2ccccc2)CC1=O, calculated (gas phase, atoms numbered as in the SMILES, hydrogens last, machine-learned potential, ±0.4 kJ/mol)

conformer	shape	ΔE (kJ/mol)
1	C1-S2-N5-C6 -140°; C6-C7-C8-C9 -61°	0.0
2	C1-S2-N5-C6 129°; C6-C7-C8-C9 86°	0.7
3	C1-S2-N5-C6 120°; C6-C7-C8-C9 -63°	1.8
4	C1-S2-N5-C6 -140°; C6-C7-C8-C9 29°	3.5